**Bond dissociation enthalpies, computed (isolated molecules, 298.15 K, machine-learned potential, ±1.9 kJ/mol)**

ON=CC1CCNO1

bond: radicals formed | bond dissociation enthalpy (kJ/mol)
C-H: ON=[C]C1CCNO1 + hydrogen atom ([H]) | 439.4
C-H: ON=CC1[CH]CNO1 + hydrogen atom ([H]) | 418.3
C-H: ON=CC1C[CH]NO1 + hydrogen atom ([H]) | 399.8
C-C: [CH]=NO + [CH]1CCNO1 | 390.9
O-H: [O]N=CC1CCNO1 + hydrogen atom ([H]) | 354.7
C-H: ON=C[C]1CCNO1 + hydrogen atom ([H]) | 333.4
N-H: ON=CC1CC[N]O1 + hydrogen atom ([H]) | 332.3
N-O: hydroxyl radical ([OH]) + [N]=CC1CCNO1 | 256.4

ON=CC1CCOC1

C-H: ON=[C]C1CCOC1 + hydrogen atom ([H]) | 437.8
C-H: ON=CC1[CH]COC1 + hydrogen atom ([H]) | 412.4
C-C: [CH]=NO + [CH]1CCOC1 | 396.2
C-H: ON=CC1C[CH]OC1 + hydrogen atom ([H]) | 392.4
C-H: ON=CC1[CH]OCC1 + hydrogen atom ([H]) | 390.0
O-H: [O]N=CC1CCOC1 + hydrogen atom ([H]) | 352.6
C-H: ON=C[C]1CCOC1 + hydrogen atom ([H]) | 345.9
N-O: hydroxyl radical ([OH]) + [N]=CC1CCOC1 | 258.1

ON=CC1CNCOC1

C-H: ON=[C]C1CNCOC1 + hydrogen atom ([H]) | 433.5
N-H: ON=CC1C[N]COC1 + hydrogen atom ([H]) | 415.1
C-C: [CH]=NO + [CH]1CNCOC1 | 409.0
C-H: ON=CC1CN[CH]OC1 + hydrogen atom ([H]) | 401.8
C-H: ON=CC1[CH]OCNC1 + hydrogen atom ([H]) | 401.1
C-H: ON=CC1[CH]NCOC1 + hydrogen atom ([H]) | 398.9
O-H: [O]N=CC1CNCOC1 + hydrogen atom ([H]) | 356.9
C-H: ON=C[C]1CNCOC1 + hydrogen atom ([H]) | 355.7
N-O: hydroxyl radical ([OH]) + [N]=CC1CNCOC1 | 257.0

ON=CC1COC1Cl

C-H: ON=[C]C1COC1Cl + hydrogen atom ([H]) | 440.6
C-H: ON=CC1[CH]OC1Cl + hydrogen atom ([H]) | 413.0
C-C: [CH]=NO + ClC1[CH]CO1 | 412.2
C-H: ON=CC1CO[C]1Cl + hydrogen atom ([H]) | 399.0
C-H: ON=C[C]1COC1Cl + hydrogen atom ([H]) | 364.3
O-H: [O]N=CC1COC1Cl + hydrogen atom ([H]) | 357.4
C-Cl: ON=CC1[CH]OC1 + chlorine atom ([Cl]) | 351.3
N-O: hydroxyl radical ([OH]) + [N]=CC1COC1Cl | 263.8

ON=CC1COCS1

C-H: ON=[C]C1COCS1 + hydrogen atom ([H]) | 444.8
C-H: ON=CC1[CH]OCS1 + hydrogen atom ([H]) | 399.9
C-H: ON=CC1CO[CH]S1 + hydrogen atom ([H]) | 382.2
C-C: [CH]=NO + [CH]1COCS1 | 374.1
O-H: [O]N=CC1COCS1 + hydrogen atom ([H]) | 354.7
C-H: ON=C[C]1COCS1 + hydrogen atom ([H]) | 334.5
N-O: hydroxyl radical ([OH]) + [N]=CC1COCS1 | 259.9

ON=CC1CSCN1

C-H: ON=[C]C1CSCN1 + hydrogen atom ([H]) | 439.6
N-H: ON=CC1CSC[N]1 + hydrogen atom ([H]) | 394.6
C-H: ON=CC1[CH]SCN1 + hydrogen atom ([H]) | 383.5
C-C: [CH]=NO + [CH]1CSCN1 | 379.5
C-H: ON=CC1CS[CH]N1 + hydrogen atom ([H]) | 376.1
O-H: [O]N=CC1CSCN1 + hydrogen atom ([H]) | 353.8
C-H: ON=C[C]1CSCN1 + hydrogen atom ([H]) | 330.9
N-O: hydroxyl radical ([OH]) + [N]=CC1CSCN1 | 260.0

ON=CCC1CCCN1

C-H: ON=[C]CC1CCCN1 + hydrogen atom ([H]) | 431.8
C-H: ON=CCC1C[CH]CN1 + hydrogen atom ([H]) | 409.5
C-H: ON=CCC1[CH]CCN1 + hydrogen atom ([H]) | 408.3
C-C: [CH]=NO + [CH2]C1CCCN1 | 408.3
N-H: ON=CCC1CCC[N]1 + hydrogen atom ([H]) | 385.6
C-H: ON=CCC1CC[CH]N1 + hydrogen atom ([H]) | 380.5
C-H: ON=CC[C]1CCCN1 + hydrogen atom ([H]) | 376.6
C-H: ON=C[CH]C1CCCN1 + hydrogen atom ([H]) | 358.0
O-H: [O]N=CCC1CCCN1 + hydrogen atom ([H]) | 351.9
C-C: [CH2]C=NO + [CH]1CCCN1 | 284.3
N-O: hydroxyl radical ([OH]) + [N]=CCC1CCCN1 | 256.0

ON=CCc1nnon1

C-H: ON=[C]Cc1nnon1 + hydrogen atom ([H]) | 443.2
C-C: [CH2]C=NO + [c]1nnon1 | 420.5
C-C: [CH]=NO + [CH2]c1nnon1 | 363.1
O-H: [O]N=CCc1nnon1 + hydrogen atom ([H]) | 358.0
C-H: ON=C[CH]c1nnon1 + hydrogen atom ([H]) | 338.7
N-O: hydroxyl radical ([OH]) + [N]=CCc1nnon1 | 264.1